# Enthalpies of homolysis, calculated (gas phase, 298.15 K, some bonds left out, from a machine-learned potential, ±1.9 kJ/mol)

## CC(C)CC(O)C#N

| bond | radicals formed | enthalpy of homolysis (kJ/mol) |
| --- | --- | --- |
| C-C | [CH2]C(C)C + N#C[CH]O | 328 |
| C-O | CC(C)C[CH]C#N + hydroxyl radical, [OH] | 352 |
| C-H | CC(C)C[C](O)C#N + hydrogen atom, [H] | 356 |
| C-C | methyl radical, [CH3] + C[CH]CC(O)C#N | 370 |
| C-C | isopropyl radical, C[CH]C + [CH2]C(O)C#N | 375 |
| C-H | C[C](C)CC(O)C#N + hydrogen atom, [H] | 404 |
| C-H | CC(C)[CH]C(O)C#N + hydrogen atom, [H] | 425 |
| C-H | [CH2]C(C)CC(O)C#N + hydrogen atom, [H] | 425 |
| O-H | CC(C)CC([O])C#N + hydrogen atom, [H] | 448 |
| C-C | CC(C)C[CH]O + [C]#N | 476 |

## O=Cc1ccoc1F

| bond | radicals formed | enthalpy of homolysis (kJ/mol) |
| --- | --- | --- |
| C-H | O=[C]c1ccoc1F + hydrogen atom, [H] | 381 |
| C-C | formyl radical, [CH]=O + Fc1[c]cco1 | 450 |
| C-H | O=Cc1c[c]oc1F + hydrogen atom, [H] | 509 |
| C-H | O=Cc1[c]coc1F + hydrogen atom, [H] | 509 |
| C-F | O=Cc1[c]occ1 + fluorine atom, [F] | 545 |

## C=CC(=O)OCS(C)=O

| bond | radicals formed | enthalpy of homolysis (kJ/mol) |
| --- | --- | --- |
| C-S | [CH2]OC(=O)C=C + C[S]=O | 207 |
| C-S | C=CC(=O)OC[S]=O + methyl radical, [CH3] | 228 |
| C-O | C=CC([O])=O + [CH2]S(C)=O | 358 |
| C-H | C=CC(=O)O[CH]S(C)=O + hydrogen atom, [H] | 411 |
| C-H | [CH2]S(=O)COC(=O)C=C + hydrogen atom, [H] | 425 |
| C-C | vinyl radical, [CH]=C + CS(=O)CO[C]=O | 441 |
| C-H | [CH]=CC(=O)OCS(C)=O + hydrogen atom, [H] | 470 |
| C-H | C=[C]C(=O)OCS(C)=O + hydrogen atom, [H] | 472 |

## CC(=O)NN1CCCO1

| bond | radicals formed | enthalpy of homolysis (kJ/mol) |
| --- | --- | --- |
| N-N | CC([NH])=O + C1C[N]OC1 | 250 |
| C-N | acetyl radical, C[C]=O + [NH]N1CCCO1 | 325 |
| N-H | CC(=O)[N]N1CCCO1 + hydrogen atom, [H] | 366 |
| C-C | methyl radical, [CH3] + O=[C]NN1CCCO1 | 378 |
| C-H | CC(=O)NN1CC[CH]O1 + hydrogen atom, [H] | 396 |
| C-H | CC(=O)NN1[CH]CCO1 + hydrogen atom, [H] | 408 |
| C-H | [CH2]C(=O)NN1CCCO1 + hydrogen atom, [H] | 412 |
| C-H | CC(=O)NN1C[CH]CO1 + hydrogen atom, [H] | 415 |

## OC(O)([SiH3])CS

| bond | radicals formed | enthalpy of homolysis (kJ/mol) |
| --- | --- | --- |
| C-Si | O[C](O)CS + [SiH3] | 318 |
| C-S | [CH2]C(O)(O)[SiH3] + sulfanyl radical, [SH] | 321 |
| C-C | O[C](O)[SiH3] + [CH2]S | 327 |
| S-H | OC(O)([SiH3])C[S] + hydrogen atom, [H] | 369 |
| C-O | hydroxyl radical, [OH] + O[C]([SiH3])CS | 382 |
| Si-H | OC(O)([SiH2])CS + hydrogen atom, [H] | 387 |
| C-H | OC(O)([SiH3])[CH]S + hydrogen atom, [H] | 397 |
| O-H | [O]C(O)([SiH3])CS + hydrogen atom, [H] | 399 |